A molecule relaxed and distorted: computed positions (Å); atoms in the order of the SMILES, hydrogens last

Clc1ccc([C@H]2C=CCOO2)cc1

Relaxed:
atom x y z
Cl1 -4.714 1.852 -0.462
C2 -3.133 1.236 -0.118
C3 -2.758 1.018 1.198
C4 -1.485 0.525 1.463
C5 -0.601 0.240 0.427
C6 0.775 -0.292 0.722
C7 1.098 -1.536 -0.058
C8 2.261 -1.645 -0.695
C9 3.295 -0.574 -0.550
O10 3.010 0.253 0.563
O11 1.664 0.760 0.345
C12 -1.001 0.466 -0.890
C13 -2.263 0.969 -1.170
H14 -3.448 1.236 1.999
H15 -1.179 0.362 2.488
H16 0.871 -0.473 1.796
H17 0.350 -2.316 -0.096
H18 2.494 -2.508 -1.306
H19 4.272 -1.002 -0.316
H20 3.387 0.029 -1.458
H21 -0.316 0.249 -1.699
H22 -2.578 1.151 -2.186

1.954 eV higher:
atom x y z
Cl1 -4.676 1.887 -0.417
C2 -3.070 1.187 -0.171
C3 -2.784 0.992 1.245
C4 -1.554 0.544 1.498
C5 -0.644 0.170 0.450
C6 0.693 -0.341 0.699
C7 1.087 -1.501 -0.043
C8 2.201 -1.669 -0.674
C9 3.267 -0.478 -0.542
O10 2.988 0.276 0.499
O11 1.729 0.784 0.332
C12 -1.020 0.433 -0.830
C13 -2.296 1.027 -1.219
H14 -3.405 1.215 2.013
H15 -1.178 0.353 2.518
H16 0.903 -0.532 1.816
H17 0.330 -2.268 -0.118
H18 2.509 -2.555 -1.321
H19 4.199 -0.987 -0.277
H20 3.429 -0.040 -1.489
H21 -0.342 0.309 -1.732
H22 -2.574 1.135 -2.163